Deprotonation enthalpies of NCC(N)C(=O)OCF (computed, gas phase, 298.15 K, ±2 kJ/mol)

{"ion_formed": "NC[C-](N)C(=O)OCF", "atom": "C", "deprotonation_enthalpy_kj_per_mol": 1501.2}
{"ion_formed": "[NH-]C(CN)C(=O)OCF", "atom": "N", "deprotonation_enthalpy_kj_per_mol": 1577.9}
{"ion_formed": "[NH-]CC(N)C(=O)OCF", "atom": "N", "deprotonation_enthalpy_kj_per_mol": 1587.4}